Tautomers (computed, isolated molecules, 298.15 K, machine-learned potential, ±0.03 eV)

| tautomer A | tautomer B | ΔH (A to B) (eV) | ΔG (A to B) (eV) | B at equilibrium (%) |
| --- | --- | --- | --- | --- |
| CC(=O)CNC(=O)c1cccc(C(F)(F)F)c1 | C=C(O)CNC(=O)c1cccc(C(F)(F)F)c1 | 0.472 | 0.544 | <1 |
| CC(=O)CNC(=O)c1cccc(C(F)(F)F)c1 | CC(O)=CNC(=O)c1cccc(C(F)(F)F)c1 | 0.322 | 0.390 | <1 |
| CC(=O)CNC(=O)c1cccc(C(F)(F)F)c1 | CC(O)=CN=C(O)c1cccc(C(F)(F)F)c1 | 0.736 | 0.776 | <1 |
| CC(=O)CNC(=O)c1cccc(C(F)(F)F)c1 | CC(=O)CN=C(O)c1cccc(C(F)(F)F)c1 | 0.549 | 0.610 | <1 |
| CC(=O)CNC(=O)c1cccc(C(N)=O)c1 | C=C(O)CN=C(O)c1cccc(C(N)=O)c1 | 1.123 | 1.188 | <1 |
| CC(=O)CNC(=O)c1cccc(C(N)=O)c1 | CC(O)=CN=C(O)c1cccc(C(N)=O)c1 | 0.763 | 0.803 | <1 |
| CC(=O)CNC(=O)c1cccc(C(N)=O)c1 | CC(O)=CNC(=O)c1cccc(C(N)=O)c1 | 0.384 | 0.456 | <1 |
| CC(=O)CNC(=O)c1cccc(C(N)=O)c1 | C=C(O)CNC(=O)c1cccc(C(N)=O)c1 | 0.466 | 0.539 | <1 |
| CC(=O)CNC(=O)c1cccc(C2CC2)c1 | CC(O)=CN=C(O)c1cccc(C2CC2)c1 | 0.707 | 0.756 | <1 |
| CC(=O)CNC(=O)c1cccc(C2CC2)c1 | C=C(O)CN=C(O)c1cccc(C2CC2)c1 | 1.092 | 1.165 | <1 |
| CC(=O)CNC(=O)c1cccc(C2CC2)c1 | CC(O)=CNC(=O)c1cccc(C2CC2)c1 | 0.267 | 0.342 | <1 |
| CC(=O)CNC(=O)c1cccc(C2CC2)c1 | C=C(O)CNC(=O)c1cccc(C2CC2)c1 | 0.415 | 0.494 | <1 |